Computed conformers (isolated molecules, atoms numbered as in the SMILES, hydrogens last, machine-learned potential, ±0.1 kcal/mol):

Nc1nc([C@@](CO)(CCl)CNC[C@@H]2C[C@@H]2S)ns1:

conformer: shape, energy above the lowest (kcal/mol)
1: H19-N1-C2-N3 16°; N3-C4-C5-C6 115°; C4-C5-C6-O7 67°; C5-C6-O7-H23 -50°; C4-C5-C8-Cl9 -179°; hydrogen bond O7-H···N17 2.08 Å; hydrogen bond N11-H···N3 2.19 Å, 0.00
2: H19-N1-C2-N3 18°; N3-C4-C5-C6 -173°; C4-C5-C6-O7 -64°; C5-C6-O7-H23 68°; C4-C5-C8-Cl9 -60°; hydrogen bond O7-H···N17 2.13 Å, 2.65
3: H19-N1-C2-N3 -155°; N3-C4-C5-C6 -177°; C4-C5-C6-O7 61°; C5-C6-O7-H23 -72°; C4-C5-C8-Cl9 176°; hydrogen bond O7-H···N17 2.16 Å, 2.66
4: H19-N1-C2-N3 -159°; N3-C4-C5-C6 -173°; C4-C5-C6-O7 -67°; C5-C6-O7-H23 67°; C4-C5-C8-Cl9 -179°; hydrogen bond O7-H···N17 2.13 Å, 3.95
5: H19-N1-C2-N3 157°; N3-C4-C5-C6 -1°; C4-C5-C6-O7 -157°; C5-C6-O7-H23 -64°; C4-C5-C8-Cl9 -176°, 4.32

Nc1nc([C@@](CO)(CCl)CNC[C@@H]2C[C@H]2S)ns1:

1: H19-N1-C2-N3 -18°; N3-C4-C5-C6 -70°; C4-C5-C6-O7 175°; C5-C6-O7-H23 42°; C4-C5-C8-Cl9 68°; hydrogen bond O7-H···N11 1.94 Å, 0.00
2: H19-N1-C2-N3 161°; N3-C4-C5-C6 41°; C4-C5-C6-O7 -70°; C5-C6-O7-H23 56°; C4-C5-C8-Cl9 178°; hydrogen bond O7-H···N3 2.02 Å, 0.85
3: H19-N1-C2-N3 -17°; N3-C4-C5-C6 90°; C4-C5-C6-O7 179°; C5-C6-O7-H23 39°; C4-C5-C8-Cl9 72°; hydrogen bond O7-H···N11 1.93 Å, 1.40
4: H19-N1-C2-N3 18°; N3-C4-C5-C6 -172°; C4-C5-C6-O7 -64°; C5-C6-O7-H23 69°; C4-C5-C8-Cl9 -57°; hydrogen bond O7-H···N17 2.12 Å, 2.25
5: H19-N1-C2-N3 -157°; N3-C4-C5-C6 152°; C4-C5-C6-O7 68°; C5-C6-O7-H23 -61°; C4-C5-C8-Cl9 61°; hydrogen bond O7-H···N17 2.04 Å, 2.48

Nc1nc([C@@](CO)(CCl)CNC[C@H]2C[C@H]2S)ns1:

1: H19-N1-C2-N3 -17°; N3-C4-C5-C6 175°; C4-C5-C6-O7 63°; C5-C6-O7-H23 -68°; C4-C5-C8-Cl9 175°; hydrogen bond O7-H···N17 2.12 Å, 0.00
2: H19-N1-C2-N3 159°; N3-C4-C5-C6 88°; C4-C5-C6-O7 -165°; C5-C6-O7-H23 69°; C4-C5-C8-Cl9 71°; hydrogen bond O7-H···N11 2.10 Å, 2.20
3: H19-N1-C2-N3 158°; N3-C4-C5-C6 132°; C4-C5-C6-O7 66°; C5-C6-O7-H23 -51°; C4-C5-C8-Cl9 55°; hydrogen bond O7-H···N17 2.01 Å, 2.92
4: H19-N1-C2-N3 17°; N3-C4-C5-C6 130°; C4-C5-C6-O7 65°; C5-C6-O7-H23 -50°; C4-C5-C8-Cl9 57°; hydrogen bond O7-H···N17 2.01 Å, 3.03
5: H19-N1-C2-N3 -16°; N3-C4-C5-C6 -135°; C4-C5-C6-O7 71°; C5-C6-O7-H23 83°; C4-C5-C8-Cl9 -171°; hydrogen bond N11-H···N17 2.28 Å, 4.74